**Computed isomers (isolated molecules, 298.15 K)**

C16H24O3S (±0.3 kcal/mol)

isomer,relative enthalpy (kcal/mol)
CCC(C)(C)[C@@]1(CO)CC[C@@H](C(=O)OC)c2cscc21,0.5
CCC(C)(C)[C@@]1(CO)CC[C@H](C(=O)OC)c2cscc21,0.0

C7H13ClO (±0.19 kcal/mol)

isomer,relative enthalpy (kcal/mol)
OC[C@@H]1CCC[C@@H](Cl)C1,0.3
OC[C@@H]1CCC[C@H](Cl)C1,0.0

C8H17BN2O4S (±0.3 kcal/mol)

isomer,relative enthalpy (kcal/mol)
CS(=O)(=O)[C@@H]1CN[C@@H]2N[C@H]2CC[C@H]1B(O)O,8.8
CS(=O)(=O)[C@@H]1CN[C@H]2N[C@@H]2CC[C@@H]1B(O)O,8.6
CS(=O)(=O)[C@@H]1CN[C@@H]2N[C@H]2CC[C@@H]1B(O)O,3.8
CS(=O)(=O)[C@@H]1CN[C@@H]2N[C@@H]2CC[C@H]1B(O)O,0.0

C6H11FO2 (±0.19 kcal/mol)

isomer,relative enthalpy (kcal/mol)
C=C(C)C[C@@H](O)[C@@H](O)F,0.1
C=C(C)C[C@@H](O)[C@H](O)F,0.0

C10H13ClO (±0.5 kcal/mol)

isomer,relative enthalpy (kcal/mol)
CC[C@@H](CO)c1ccc(Cl)cc1,1.0
Cc1ccc([C@@H](CO)CCl)cc1,0.0

C10H21FN4O3S (±0.3 kcal/mol)

isomer,relative enthalpy (kcal/mol)
O=S(=O)(N[C@@H]1CCCNCNC1)[C@H]1C[C@@H](F)NCO1,3.2
O=S(=O)(N[C@@H]1CCCNCNC1)[C@H]1C[C@H](F)NCO1,3.1
O=S(=O)(N[C@@H]1CCCNCNC1)[C@@H]1C[C@H](F)NCO1,1.7
O=S(=O)(N[C@@H]1CCCNCNC1)[C@@H]1C[C@@H](F)NCO1,0.0

C7H7F2NO2 (±0.5 kcal/mol)

isomer,relative enthalpy (kcal/mol)
C#CC/C=N\OC(=O)CC(F)F,78.4
CC(=O)Cc1cc(C(F)F)on1,39.5
N#CCCOC(=O)/C=C/C(F)F,18.8
N#CCC(=O)CCC(=O)C(F)F,16.9
COC(=O)c1ccc(C(F)F)[nH]1,0.0

C7H11Br (±0.18 kcal/mol)

isomer,relative enthalpy (kcal/mol)
C=C[C@@H]1CCC[C@H]1Br,0.3
C=C[C@@H]1CCC[C@@H]1Br,0.0